**Electron affinities of radicals, calculated (gas phase, 298.15 K, ±2 kJ/mol)**

| radical | anion | electron affinity (kJ/mol) |
| --- | --- | --- |
| CS(=O)[CH]c1ccc(N)cc1 | CS(=O)[CH-]c1ccc(N)cc1 | 156.0 |
| [CH2]S(=O)C[Si](C)(C)C | [CH2-]S(=O)C[Si](C)(C)C | 172.8 |
| [CH2]S(=O)Cc1ccc(N)cc1 | [CH2-]S(=O)Cc1ccc(N)cc1 | 173.4 |
| CS(=O)[CH]Oc1ccccc1 | CS(=O)[CH-]Oc1ccccc1 | 182.0 |
| CS(=O)[CH]c1ccc(F)cc1 | CS(=O)[CH-]c1ccc(F)cc1 | 189.8 |
| [CH2]S(=O)Cc1ccc(F)cc1 | [CH2-]S(=O)Cc1ccc(F)cc1 | 191.9 |
| CS(=O)[CH][Si](C)(C)C | CS(=O)[CH-][Si](C)(C)C | 192.8 |
| CS(=O)Cc1ccc([NH])cc1 | CS(=O)Cc1ccc([NH-])cc1 | 200.4 |
| [CH2]S(=O)COc1ccccc1 | [CH2-]S(=O)COc1ccccc1 | 202.7 |
| CS(=O)[CH][SiH3] | CS(=O)[CH-][SiH3] | 211.5 |
| [CH2]S(=O)Cc1ccc(C#N)cc1 | [CH2-]S(=O)Cc1ccc(C#N)cc1 | 218.3 |
| [CH2]S(=O)CS(C)=O | [CH2-]S(=O)CS(C)=O | 224.2 |
| [CH2]S(=O)CS(C)(=O)=O | [CH2-]S(=O)CS(C)(=O)=O | 235.7 |
| CS(=O)[CH]c1ccc(C#N)cc1 | CS(=O)[CH-]c1ccc(C#N)cc1 | 247.1 |
| CS(=O)[CH]S(C)=O | CS(=O)[CH-]S(C)=O | 256.3 |
| [CH2]S(=O)(=O)CS(C)=O | [CH2-]S(=O)(=O)CS(C)=O | 264.3 |
| CS(=O)[CH]S(C)(=O)=O | CS(=O)[CH-]S(C)(=O)=O | 301.2 |